## Bonds broken and formed, calculated (isolated molecules, 298.15 K, bond dissociation enthalpies in kcal/mol, ±0.5 kcal/mol)

FC(F)(F)OC1CCCCC1 + O → OC(F)(F)F + OC1CCCCC1; broken C-O in FC(F)(F)OC1CCCCC1 106.0, O-H in O 118.6; formed C-O in OC(F)(F)F 114.6, O-H in OC1CCCCC1 105.7; ΔH 224.6 - 220.3 = 4.3 kcal/mol

FC(F)C1CCC(Cl)CC1 + ClCl → Cl + FC(F)(Cl)C1CCC(Cl)CC1; broken H-C in FC(F)C1CCC(Cl)CC1 101.4, Cl-Cl in ClCl 57.8; formed H-Cl in Cl 103.0, C-Cl in FC(F)(Cl)C1CCC(Cl)CC1 86.4; ΔH 159.2 - 189.4 = -30.2 kcal/mol